Isomers, computed (gas phase, 298.15 K)

C11H20N2OS (±0.2 kcal/mol)

{"isomer": "CSCN(C)[C@@](C)(CC#N)[C@H]1CCOC1", "delta_h_relative_to_the_lowest_isomer_listed_kcal_per_mol": 0.0}
{"isomer": "CSCN(C)[C@@](C)(CC#N)[C@@H]1CCOC1", "delta_h_relative_to_the_lowest_isomer_listed_kcal_per_mol": 0.9}

C11H12O (±0.2 kcal/mol)

{"isomer": "C=C(/C=C\\O)c1ccc(C)cc1", "delta_h_relative_to_the_lowest_isomer_listed_kcal_per_mol": 0.0}
{"isomer": "C=C(/C=C/O)c1ccc(C)cc1", "delta_h_relative_to_the_lowest_isomer_listed_kcal_per_mol": 1.2}

C5H6F2O2S (±0.5 kcal/mol)

{"isomer": "O=C(O)CCC(=S)C(F)F", "delta_h_relative_to_the_lowest_isomer_listed_kcal_per_mol": 0.0}
{"isomer": "CC(=O)OCC(=S)C(F)F", "delta_h_relative_to_the_lowest_isomer_listed_kcal_per_mol": 9.6}
{"isomer": "O=C(S)/C=C/[C@@H](O)C(F)F", "delta_h_relative_to_the_lowest_isomer_listed_kcal_per_mol": 11.4}
{"isomer": "O=C(/C=C/[C@@H](O)S)C(F)F", "delta_h_relative_to_the_lowest_isomer_listed_kcal_per_mol": 22.1}
{"isomer": "O=S1(=O)CCC=C1C(F)F", "delta_h_relative_to_the_lowest_isomer_listed_kcal_per_mol": 22.5}
{"isomer": "CS(=O)(=O)C=C=CC(F)F", "delta_h_relative_to_the_lowest_isomer_listed_kcal_per_mol": 49.3}
{"isomer": "CS(=O)(=O)CC#CC(F)F", "delta_h_relative_to_the_lowest_isomer_listed_kcal_per_mol": 51.6}
{"isomer": "CS(=O)(=O)C#CCC(F)F", "delta_h_relative_to_the_lowest_isomer_listed_kcal_per_mol": 53.4}